## Computed enthalpies of isomers (isolated molecules, 298.15 K, from a machine-learned potential, ±0.011 eV)

### C8H14ClFN2O4S2

isomer                                                     enthalpy above the lowest of these (eV)
CC[C@@]1(Cl)C[C@@H](S(N)(=O)=O)C[C@](F)([N+](=O)[O-])CS1   0.000
CC[C@@]1(Cl)C[C@@H](S(N)(=O)=O)C[C@@](F)([N+](=O)[O-])CS1  0.051
CC[C@@]1(Cl)C[C@H](S(N)(=O)=O)C[C@@](F)([N+](=O)[O-])CS1   0.053
CC[C@@]1(Cl)C[C@H](S(N)(=O)=O)C[C@](F)([N+](=O)[O-])CS1    0.077

### C15H22N6O2

isomer                                                 enthalpy above the lowest of these (eV)
CC(=O)N[C@@]1(N)C[C@]2(C)NCN[C@]2(NC(=O)c2ccccc2)N1    0.000
CC(=O)N[C@@]1(N)C[C@@]2(C)NCN[C@@]2(NC(=O)c2ccccc2)N1  0.204
CC(=O)N[C@@]1(N)C[C@]2(C)NCN[C@@]2(NC(=O)c2ccccc2)N1   0.904
CC(=O)N[C@@]1(N)C[C@@]2(C)NCN[C@]2(NC(=O)c2ccccc2)N1   0.937

### C3H7NO4S3

isomer                                enthalpy above the lowest of these (eV)
NS(=O)(=O)[C@@H]1S[C@H](O)S[C@H]1O    0.000
NS(=O)(=O)[C@@H]1S[C@H](O)S[C@@H]1O   0.119
NS(=O)(=O)[C@@H]1S[C@@H](O)S[C@H]1O   0.171
NS(=O)(=O)[C@@H]1S[C@@H](O)S[C@@H]1O  0.233

### C12H16N2OS

isomer                             enthalpy above the lowest of these (eV)
c1ncc(S[C@@]23CCCC[C@@H]2OCC3)cn1  0.000
c1ncc(S[C@@]23CCCC[C@H]2OCC3)cn1   0.152

### C8H13FO

isomer                  enthalpy above the lowest of these (eV)
O[C@@H](/C=C/C1CCC1)CF  0.000
O[C@@H](/C=C\C1CCC1)CF  0.007

### C8H10N2

isomer                           enthalpy above the lowest of these (eV)
c1nc2c([nH]1)[C@@H]1CCC[C@H]21   0.000
c1nc2c([nH]1)[C@@H]1CCC[C@@H]21  1.470

### C15H22F7NO

isomer                                                                  enthalpy above the lowest of these (eV)
CC(C)(C)[C@@]1(F)C[C@@H]2C[C@H](OC(F)(F)F)[C@@H](C(F)(F)F)[C@H]2CCN1    0.000
CC(C)(C)[C@@]1(F)C[C@H]2C[C@H](OC(F)(F)F)[C@@H](C(F)(F)F)[C@@H]2CCN1    0.010
CC(C)(C)[C@@]1(F)C[C@H]2C[C@H](OC(F)(F)F)[C@@H](C(F)(F)F)[C@H]2CCN1     0.111
CC(C)(C)[C@@]1(F)C[C@@H]2C[C@@H](OC(F)(F)F)[C@@H](C(F)(F)F)[C@@H]2CCN1  0.157

### C12H23NS

isomer                                   enthalpy above the lowest of these (eV)
C[C@@H]1CS[C@@H]2[C@H]1CCCC[C@H]2N(C)C   0.000
C[C@@H]1CS[C@@H]2[C@@H]1CCCC[C@H]2N(C)C  0.044
C[C@@H]1CS[C@H]2[C@@H]1CCCC[C@@H]2N(C)C  0.082
C[C@@H]1CS[C@@H]2[C@H]1CCCC[C@@H]2N(C)C  0.140